# Acidities, computed (isolated molecules, 298.15 K, from a machine-learned potential, ±0.02 eV)

## O=C(O)c1ccc(C(=O)O)o1

| ion formed | atom | deprotonation enthalpy (eV) |
| --- | --- | --- |
| O=C([O-])c1ccc(C(=O)O)o1 | O | 14.217 |

## O=C(O)c1oc(C2CC2)cc1Cc1ccccc1

| ion formed | atom | deprotonation enthalpy (eV) |
| --- | --- | --- |
| O=C([O-])c1oc(C2CC2)cc1Cc1ccccc1 | O | 14.595 |

## O=CCOC[SiH3]

| ion formed | atom | deprotonation enthalpy (eV) |
| --- | --- | --- |
| O=C[CH-]OC[SiH3] | C | 15.535 |

## CC(C)(C)CCCCN

| ion formed | atom | deprotonation enthalpy (eV) |
| --- | --- | --- |
| CC(C)(C)CCCC[NH-] | N | 17.108 |